Calculated isomers (isolated molecules, 298.15 K, from a machine-learned potential, ±1.5 kJ/mol)

C6H13ClNP

isomer: relative enthalpy (kJ/mol)
- CN(/C=C/Cl)CP(C)C: 92.4
- C/N=C(/CCCl)P(C)C: 46.4
- C/N=C(/CCl)CP(C)C: 36.5
- CP(C)[C@]1(Cl)CCNC1: 0.0

C16H21Cl2NO2S2

- CNc1c(CS(=O)(=O)[C@H]2CS[C@@H]3CCCC[C@H]32)ccc(Cl)c1Cl: 12.1
- CNc1c(CS(=O)(=O)[C@H]2CS[C@H]3CCCC[C@@H]23)ccc(Cl)c1Cl: 2.5
- CNc1c(CS(=O)(=O)[C@H]2CS[C@H]3CCCC[C@H]23)ccc(Cl)c1Cl: 0.7
- CNc1c(CS(=O)(=O)[C@H]2CS[C@@H]3CCCC[C@@H]32)ccc(Cl)c1Cl: 0.0